**Computed geometry and vibrations (isolated molecules, Å, at the energy minimum)**

O=[N+]([O-])[C@@H]1C=C1[SiH3], C3H5NO2Si:

Frequencies (harmonic, cm-1): 45, 78, 88, 197, 290, 341, 450, 544, 662, 677, 733, 776, 778, 915, 933, 956, 962, 965, 1008, 1055, 1163, 1302, 1399, 1612, 1755, 2274, 2283, 2291, 3190, 3299
Zero-point energy: 47.2 kcal/mol
Entropy at 298.15 K (vibrations below 60 cm^-1 counted as 60): 372.3 J/(mol K)
Rotational constants (GHz): 4.529, 1.273, 1.186

12
C3H5NO2Si
O 1.0315 0.1306 2.0615
N 1.0341 1.0965 1.3162
O 1.8275 2.0241 1.3567
C -0.0100 1.1661 0.2511
C -1.3074 0.5462 0.5213
C -0.5366 -0.1393 -0.2726
Si -0.0830 -1.6092 -1.2928
H 0.1612 2.0521 -0.3429
H -2.2267 0.6512 1.0647
H -1.1171 -2.6425 -1.1321
H 1.2258 -2.0948 -0.8323
H 0.0007 -1.1812 -2.6988

C(/C=C/c1ccncc1)=C\Cc1ccccc1, C16H15N:

Frequencies (harmonic, cm-1): 22, 29, 35, 52, 82, 99, 171, 177, 259, 262, 321, 326, 337, 385, 411, 424, 494, 528, 537, 604, 629, 667, 678, 712, 742, 770, 776, 822, 826, 860, 864, 874, 891, 932, 955, 964, 980, 988, 1001, 1003, 1006, 1008, 1020, 1021, 1050, 1090, 1099, 1108, 1171, 1172, 1198, 1200, 1219, 1232, 1240, 1254, 1268, 1322, 1333, 1335, 1342, 1362, 1365, 1383, 1445, 1481, 1488, 1530, 1534, 1597, 1633, 1641, 1655, 1668, 1699, 3021, 3055, 3137, 3148, 3153, 3161, 3168, 3170, 3171, 3172, 3187, 3190, 3196, 3200, 3208
Zero-point energy: 165.8 kcal/mol
Entropy at 298.15 K (vibrations below 60 cm^-1 counted as 60): 515.0 J/(mol K)
Rotational constants (GHz): 1.171, 0.157, 0.146

32
C16H15N
C -0.0645 -0.3906 0.8179
C -1.3365 0.1868 0.4364
C -1.5135 0.8671 -0.7100
C -2.7634 1.4683 -1.1707
C -2.7559 2.3101 -2.2838
C -3.9437 2.8784 -2.7255
N -5.1279 2.6707 -2.1467
C -5.1331 1.8602 -1.0821
C -4.0040 1.2445 -0.5656
C 0.1276 -1.0616 1.9625
C 1.4242 -1.6873 2.3995
C 2.5453 -1.5177 1.4132
C 3.3622 -0.3888 1.4545
C 4.3617 -0.1988 0.5063
C 4.5563 -1.1399 -0.4991
C 3.7490 -2.2712 -0.5475
C 2.7504 -2.4560 0.4029
H 0.7600 -0.2658 0.1245
H -2.1639 0.0537 1.1249
H -0.6582 1.0011 -1.3639
H -1.8300 2.5216 -2.8017
H -3.9447 3.5307 -3.5898
H -6.0986 1.6917 -0.6222
H -4.1011 0.5883 0.2875
H -0.7082 -1.1773 2.6460
H 1.2524 -2.7512 2.5845
H 1.7124 -1.2585 3.3635
H 3.2095 0.3483 2.2329
H 4.9868 0.6818 0.5524
H 5.3334 -0.9948 -1.2359
H 3.8963 -3.0089 -1.3238
H 2.1196 -3.3349 0.3590

C(/C=C\c1ccncc1)=C/Cc1ccccc1, C16H15N:

Frequencies (harmonic, cm-1): 13, 20, 27, 44, 90, 144, 158, 198, 240, 255, 331, 385, 388, 410, 427, 468, 496, 537, 572, 608, 628, 673, 708, 712, 739, 757, 767, 794, 812, 851, 859, 863, 892, 925, 938, 981, 984, 988, 989, 1005, 1005, 1007, 1019, 1020, 1050, 1090, 1092, 1106, 1112, 1172, 1199, 1203, 1218, 1225, 1238, 1243, 1275, 1294, 1311, 1338, 1360, 1365, 1395, 1440, 1473, 1485, 1492, 1529, 1532, 1591, 1632, 1634, 1651, 1653, 1692, 3049, 3097, 3153, 3156, 3167, 3171, 3171, 3173, 3176, 3183, 3186, 3193, 3195, 3204, 3207
Zero-point energy: 166.3 kcal/mol
Entropy at 298.15 K (vibrations below 60 cm^-1 counted as 60): 506.9 J/(mol K)
Rotational constants (GHz): 1.267, 0.171, 0.162

32
C16H15N
C -0.5158 1.1249 -0.3850
C -0.4566 0.3453 -1.6095
C -1.4702 -0.3537 -2.1568
C -2.8124 -0.5490 -1.5930
C -3.9292 -0.5438 -2.4313
C -5.1926 -0.7292 -1.8885
N -5.4219 -0.9361 -0.5885
C -4.3497 -0.9669 0.2066
C -3.0459 -0.7839 -0.2369
C 0.5386 1.6784 0.2379
C 1.9815 1.5502 -0.1494
C 2.7318 0.6560 0.8124
C 3.7657 1.1517 1.6015
C 4.4473 0.3193 2.4857
C 4.0998 -1.0215 2.5872
C 3.0653 -1.5258 1.8033
C 2.3849 -0.6914 0.9266
H -1.4957 1.2868 0.0450
H 0.4743 0.3620 -2.1617
H -1.3046 -0.8060 -3.1274
H -3.8156 -0.3831 -3.4948
H -6.0661 -0.7124 -2.5275
H -4.5423 -1.1525 1.2555
H -2.2247 -0.8505 0.4619
H 0.3498 2.2445 1.1430
H 2.4444 2.5384 -0.1461
H 2.0793 1.1552 -1.1600
H 4.0421 2.1955 1.5225
H 5.2481 0.7193 3.0917
H 4.6286 -1.6698 3.2713
H 2.7894 -2.5685 1.8776
H 1.5725 -1.0833 0.3268

C(=C/Cc1ccccc1)/C=C/c1ccncc1, C16H15N:

Frequencies (harmonic, cm-1): 10, 13, 18, 64, 77, 132, 147, 185, 238, 278, 295, 354, 383, 408, 410, 432, 488, 534, 584, 602, 628, 630, 678, 710, 738, 754, 761, 819, 842, 859, 866, 871, 890, 922, 939, 968, 980, 988, 1003, 1004, 1007, 1010, 1014, 1020, 1050, 1090, 1099, 1108, 1139, 1172, 1200, 1206, 1223, 1228, 1245, 1266, 1275, 1300, 1313, 1337, 1342, 1365, 1366, 1438, 1452, 1483, 1490, 1530, 1532, 1597, 1633, 1640, 1652, 1659, 1691, 3044, 3090, 3145, 3147, 3166, 3170, 3170, 3172, 3173, 3178, 3186, 3190, 3195, 3202, 3208
Zero-point energy: 166.0 kcal/mol
Entropy at 298.15 K (vibrations below 60 cm^-1 counted as 60): 512.3 J/(mol K)
Rotational constants (GHz): 1.183, 0.156, 0.147

32
C16H15N
C 1.5311 0.8015 0.8830
C 1.8938 1.1973 -0.3490
C 1.5427 0.5336 -1.6457
C 0.6487 1.4049 -2.4996
C -0.5561 1.8898 -1.9880
C -1.3888 2.6818 -2.7684
C -1.0255 3.0053 -4.0726
C 0.1730 2.5299 -4.5893
C 1.0036 1.7344 -3.8050
C 0.7350 -0.3639 1.2089
C 0.4078 -0.6812 2.4751
C -0.3853 -1.8336 2.8981
C -0.5994 -2.0596 4.2582
C -1.3452 -3.1588 4.6649
N -1.8896 -4.0396 3.8240
C -1.6863 -3.8184 2.5199
C -0.9584 -2.7532 2.0141
H 1.8526 1.4027 1.7261
H 2.4767 2.1071 -0.4361
H 2.4588 0.3236 -2.2011
H 1.0554 -0.4258 -1.4714
H -0.8361 1.6503 -0.9698
H -2.3192 3.0496 -2.3591
H -1.6710 3.6251 -4.6786
H 0.4640 2.7772 -5.6006
H 1.9364 1.3653 -4.2117
H 0.3966 -0.9945 0.3965
H 0.7600 -0.0367 3.2740
H -0.1843 -1.3860 4.9960
H -1.5123 -3.3414 5.7187
H -2.1327 -4.5365 1.8442
H -0.8461 -2.6504 0.9445